Relaxed molecules: calculated positions (Å); atoms in no particular order

atom,x (Å),y (Å),z (Å)
H1,-2.331,3.347,-2.168
Si2,1.262,-1.627,-0.646
H3,-0.391,1.221,3.293
C4,-2.047,0.330,2.108
C5,2.629,-1.075,0.502
H6,2.517,-1.254,-2.748
H7,-1.019,2.289,1.960
O8,-1.517,1.464,-0.483
O9,0.200,2.935,-0.500
C10,0.074,-0.225,-0.970
H11,1.214,-2.416,-2.996
H12,-0.108,-0.648,1.709
C13,-0.656,0.431,-0.067
H14,-2.886,0.679,1.527
H15,-0.057,-2.891,1.054
H16,2.703,-2.917,-2.195
H17,2.243,-0.749,1.468
C18,0.377,-3.108,0.078
H19,-0.021,0.132,-1.992
H20,1.068,-3.943,0.199
C21,-0.931,1.292,2.360
H22,3.336,-1.887,0.681
H23,-1.567,4.646,-1.223
H24,-2.278,-0.402,2.867
H25,-2.860,3.637,-0.518
C26,-0.958,2.687,-0.690
C27,-0.735,0.165,1.377
H28,3.175,-0.237,0.069
C29,1.991,-2.098,-2.299
H30,-0.432,-3.432,-0.578
C31,-1.996,3.651,-1.178

Bonds of each atom but hydrogen, with their lengths:
Si2: C5 1.869, C10 1.866, C18 1.871, C29 1.867
C4: H14 1.079, C21 1.495, H24 1.079, C27 1.511
C5: Si2 1.869, H17 1.090, H22 1.091, H28 1.090
O8: C13 1.408, C26 1.361
O9: C26 1.199
C10: Si2 1.866, C13 1.334, H19 1.087
C13: O8 1.408, C10 1.334, C27 1.470
C18: Si2 1.871, H15 1.090, H20 1.091, H30 1.091
C21: H3 1.080, C4 1.495, H7 1.078, C27 1.508
C26: O8 1.361, O9 1.199, C31 1.498
C27: C4 1.511, H12 1.079, C13 1.470, C21 1.508
C29: Si2 1.867, H6 1.091, H11 1.091, H16 1.090
C31: H1 1.088, H23 1.084, H25 1.087, C26 1.498

Double bonds: O9=C26, C10=C13

SMILES: CC(=O)O/C(=C/[Si](C)(C)C)C1CC1

Atoms in the order of the SMILES: C31, C26, O9, O8, C13, C10, Si2, C18, C5, C29, C27, C21, C4


atom,x (Å),y (Å),z (Å)
H1,1.366,-0.482,-4.709
C2,0.145,0.863,-0.703
H3,-1.387,-1.240,-0.270
H4,-1.300,-1.952,-1.733
C5,1.271,-0.693,-3.654
H6,-0.642,1.519,-1.079
C7,-1.245,0.855,1.406
C8,0.072,-0.463,-1.473
H9,-0.518,0.381,-3.411
N10,-1.244,-1.062,-1.256
C11,-1.404,0.631,2.771
H12,0.895,-1.101,-1.124
C13,1.070,0.252,1.558
H14,1.767,-0.293,3.531
H15,-2.094,1.177,0.818
F16,-0.447,0.003,4.821
H17,-2.354,0.774,3.263
C18,0.252,-0.219,-2.938
C19,0.935,0.024,2.922
C20,-0.306,0.219,3.501
H21,2.039,-1.303,-3.196
C22,-0.013,0.669,0.781
H23,1.106,1.331,-0.917
H24,2.036,0.110,1.091

Bonds of each atom but hydrogen, with their lengths:
C2: H6 1.091, C8 1.535, C22 1.505, H23 1.090
C5: H1 1.080, C18 1.333, H21 1.082
C7: C11 1.392, H15 1.082, C22 1.394
C8: C2 1.535, N10 1.462, H12 1.098, C18 1.496
N10: H3 1.012, H4 1.011, C8 1.462
C11: C7 1.392, H17 1.079, C20 1.381
C13: C19 1.389, C22 1.397, H24 1.082
F16: C20 1.345
C18: C5 1.333, C8 1.496, H9 1.085
C19: C13 1.389, H14 1.079, C20 1.383
C20: C11 1.381, F16 1.345, C19 1.383
C22: C2 1.505, C7 1.394, C13 1.397

Double bond: C5=C18
Aromatic bonds: C7:C11, C7:C22, C11:C20, C13:C19, C13:C22, C19:C20

SMILES: C=C[C@H](N)Cc1ccc(F)cc1

Atoms in the order of the SMILES: C5, C18, C8, N10, C2, C22, C7, C11, C20, F16, C19, C13


atom,x (Å),y (Å),z (Å)
H1,-3.854,0.375,0.298
H2,2.423,-1.366,-0.592
O3,-0.715,0.483,1.201
H4,1.444,-1.338,0.865
C5,-1.841,0.119,-0.690
H6,-2.055,-0.107,-1.719
H7,-2.298,0.800,2.501
C8,0.645,-2.446,-0.718
C9,1.689,1.195,-0.293
H10,2.625,1.106,-0.842
C11,-0.608,0.202,-0.136
N12,0.035,-3.333,-1.138
O13,2.042,1.197,1.075
C14,1.400,-1.298,-0.222
C15,0.770,0.032,-0.674
C16,-2.781,0.366,0.365
H17,1.231,1.277,1.584
C18,-2.049,0.580,1.480
H19,1.213,2.135,-0.582
H20,0.680,0.022,-1.762

Bonds of each atom but hydrogen, with their lengths:
O3: C11 1.370, C18 1.366
C5: H6 1.075, C11 1.354, C16 1.434
C8: N12 1.156, C14 1.461
C9: H10 1.089, O13 1.413, C15 1.530, H19 1.093
C11: O3 1.370, C5 1.354, C15 1.489
N12: C8 1.156
O13: C9 1.413, H17 0.961
C14: H2 1.090, H4 1.089, C8 1.461, C15 1.540
C15: C9 1.530, C11 1.489, C14 1.540, H20 1.092
C16: H1 1.075, C5 1.434, C18 1.351
C18: O3 1.366, H7 1.074, C16 1.351

Triple bond: C8#N12
Aromatic bonds: O3:C11, O3:C18, C5:C11, C5:C16, C16:C18

SMILES: N#CC[C@H](CO)c1ccco1

Atoms in the order of the SMILES: N12, C8, C14, C15, C9, O13, C11, C5, C16, C18, O3